# Enthalpies of isomers, computed (gas phase, 298.15 K, machine-learned potential, ±0.2 kcal/mol)

## C7H9NO2

| isomer | ΔH relative to the lowest isomer listed (kcal/mol) |
| --- | --- |
| N#CC/C=C/CCC(=O)O | 0.0 |
| N#CC/C=C\CCC(=O)O | 0.4 |

## C8H9F3O2

| isomer | ΔH relative to the lowest isomer listed (kcal/mol) |
| --- | --- |
| O=C(O)C/C=C/[C@H]1C[C@@H]1C(F)(F)F | 0.0 |
| O=C(O)C/C=C\[C@H]1C[C@H]1C(F)(F)F | 2.5 |
| O=C(O)C/C=C/[C@H]1C[C@H]1C(F)(F)F | 1.2 |
| O=C(O)C/C=C\[C@H]1C[C@@H]1C(F)(F)F | 0.8 |